## Conformers (calculated, gas phase, atoms numbered as in the SMILES, hydrogens last, from a machine-learned potential, ±0.004 eV)

### CCCC(=S)C(C)=O

{"conformer": "1", "shape": "C1-C2-C3-C4 178°; C2-C3-C4-S5 98°; C3-C4-C6-C7 175°", "delta_e_ev": 0.000}
{"conformer": "2", "shape": "C1-C2-C3-C4 -65°; C2-C3-C4-S5 107°; C3-C4-C6-C7 169°", "delta_e_ev": 0.017}
{"conformer": "3", "shape": "C1-C2-C3-C4 -62°; C2-C3-C4-S5 110°; C3-C4-C6-C7 165°", "delta_e_ev": 0.018}
{"conformer": "4", "shape": "C1-C2-C3-C4 60°; C2-C3-C4-S5 86°; C3-C4-C6-C7 159°", "delta_e_ev": 0.025}

### CO[C@@](O)(COC(F)(F)F)N(C)C

{"conformer": "1", "shape": "C1-O2-C3-O4 59°; O2-C3-O4-H17 69°; O2-C3-C5-O6 -73°; C3-C5-O6-C7 177°; C5-O6-C7-F8 58°; hydrogen bond O4-H···O6 2.15 Å", "delta_e_ev": 0.000}
{"conformer": "2", "shape": "C1-O2-C3-O4 -62°; O2-C3-O4-H17 -72°; O2-C3-C5-O6 56°; C3-C5-O6-C7 180°; C5-O6-C7-F8 -179°", "delta_e_ev": 0.028}
{"conformer": "3", "shape": "C1-O2-C3-O4 55°; O2-C3-O4-H17 -89°; O2-C3-C5-O6 65°; C3-C5-O6-C7 -179°; C5-O6-C7-F8 -179°", "delta_e_ev": 0.039}
{"conformer": "4", "shape": "C1-O2-C3-O4 56°; O2-C3-O4-H17 -86°; O2-C3-C5-O6 175°; C3-C5-O6-C7 -179°; C5-O6-C7-F8 -60°", "delta_e_ev": 0.043}
{"conformer": "5", "shape": "C1-O2-C3-O4 -180°; O2-C3-O4-H17 -16°; O2-C3-C5-O6 78°; C3-C5-O6-C7 174°; C5-O6-C7-F8 -62°", "delta_e_ev": 0.063}

### O=C(/C=C(/O)C(F)(F)F)CCF

{"conformer": "1", "shape": "O1-C2-C3-C4 0°; C3-C4-O5-H14 -180°; C3-C4-C6-F7 62°; O1-C2-C10-C11 0°; C2-C10-C11-F12 -180°", "delta_e_ev": 0.000}
{"conformer": "2", "shape": "O1-C2-C3-C4 -15°; C3-C4-O5-H14 174°; C3-C4-C6-F7 72°; O1-C2-C10-C11 -79°; C2-C10-C11-F12 -65°", "delta_e_ev": 0.034}
{"conformer": "3", "shape": "O1-C2-C3-C4 12°; C3-C4-O5-H14 -175°; C3-C4-C6-F7 171°; O1-C2-C10-C11 87°; C2-C10-C11-F12 66°", "delta_e_ev": 0.034}
{"conformer": "4", "shape": "O1-C2-C3-C4 19°; C3-C4-O5-H14 -172°; C3-C4-C6-F7 167°; O1-C2-C10-C11 -123°; C2-C10-C11-F12 60°", "delta_e_ev": 0.072}

### O=C(/C=C(\O)C(F)(F)F)CCF

{"conformer": "1", "shape": "O1-C2-C3-C4 0°; C3-C4-O5-H14 0°; C3-C4-C6-F7 0°; O1-C2-C10-C11 0°; C2-C10-C11-F12 -180°; hydrogen bond O5-H···O1 1.68 Å", "delta_e_ev": 0.000}
{"conformer": "2", "shape": "O1-C2-C3-C4 0°; C3-C4-O5-H14 0°; C3-C4-C6-F7 121°; O1-C2-C10-C11 -35°; C2-C10-C11-F12 -68°; hydrogen bond O5-H···O1 1.67 Å", "delta_e_ev": 0.004}
{"conformer": "3", "shape": "O1-C2-C3-C4 0°; C3-C4-O5-H14 1°; C3-C4-C6-F7 1°; O1-C2-C10-C11 -60°; C2-C10-C11-F12 -66°; hydrogen bond O5-H···O1 1.66 Å", "delta_e_ev": 0.010}
{"conformer": "4", "shape": "O1-C2-C3-C4 -1°; C3-C4-O5-H14 1°; C3-C4-C6-F7 119°; O1-C2-C10-C11 -94°; C2-C10-C11-F12 -67°; hydrogen bond O5-H···O1 1.67 Å", "delta_e_ev": 0.021}
{"conformer": "5", "shape": "O1-C2-C3-C4 -157°; C3-C4-O5-H14 23°; C3-C4-C6-F7 123°; O1-C2-C10-C11 73°; C2-C10-C11-F12 68°", "delta_e_ev": 0.344}